Computed conformers (gas phase, atoms numbered as in the SMILES, hydrogens last, ±0.004 eV)

**C=C(C)/C=C\C(=C)Cl**

conformer: shape, energy above the lowest (eV)
1: C1-C2-C4-C5 -173°; C4-C5-C6-C7 62°, 0.000
2: C1-C2-C4-C5 -54°; C4-C5-C6-C7 -49°, 0.054
3: C1-C2-C4-C5 -55°; C4-C5-C6-C7 156°, 0.060

**O=C(O)CC[C@H](C(=O)O)c1ccc([N+](=O)[O-])cc1**

1: O1-C2-O3-H19 0°; O1-C2-C4-C5 -79°; C2-C4-C5-C6 65°; C4-C5-C6-C7 -177°; C5-C6-C7-O8 -28°, 0.000
2: O1-C2-O3-H19 1°; O1-C2-C4-C5 112°; C2-C4-C5-C6 -57°; C4-C5-C6-C7 -63°; C5-C6-C7-O8 -28°, 0.034
3: O1-C2-O3-H19 -1°; O1-C2-C4-C5 -30°; C2-C4-C5-C6 -83°; C4-C5-C6-C7 -175°; C5-C6-C7-O8 -27°, 0.039
4: O1-C2-O3-H19 4°; O1-C2-C4-C5 -91°; C2-C4-C5-C6 62°; C4-C5-C6-C7 -76°; C5-C6-C7-O8 -30°, 0.046

**O=C(c1ccnnc1)c1cc[nH]c1**

1: O1-C2-C3-C4 -34°; O1-C2-C9-C10 -11°, 0.000
2: O1-C2-C3-C4 -143°; O1-C2-C9-C10 -163°, 0.026

**C=C[C@H]1CCOC[C@]1(NC(=O)OC[C@H]1CCCCSCN1)[N+](=O)[O-]**

1: C1-C2-C3-C4 -5°; C7-C8-N9-C10 -45°; C8-N9-C10-O11 -175°; N9-C10-O12-C13 168°; C10-O12-C13-C14 -79°; C2 on C3 equatorial; N9 on C8 axial; N22 on C8 equatorial; hydrogen bond N21-H···O6 2.29 Å, 0.000
2: C1-C2-C3-C4 3°; C7-C8-N9-C10 -170°; C8-N9-C10-O11 175°; N9-C10-O12-C13 -176°; C10-O12-C13-C14 -155°; C2 on C3 axial; N9 on C8 equatorial; N22 on C8 axial, 0.139
3: C1-C2-C3-C4 121°; C7-C8-N9-C10 -154°; C8-N9-C10-O11 -14°; N9-C10-O12-C13 -180°; C10-O12-C13-C14 175°; C2 on C3 equatorial; N9 on C8 axial; N22 on C8 equatorial, 0.180
4: C1-C2-C3-C4 -114°; C7-C8-N9-C10 -67°; C8-N9-C10-O11 13°; N9-C10-O12-C13 -178°; C10-O12-C13-C14 178°; C2 on C3 axial; N9 on C8 equatorial; N22 on C8 axial, 0.274
5: C1-C2-C3-C4 125°; C7-C8-N9-C10 -164°; C8-N9-C10-O11 -17°; N9-C10-O12-C13 -180°; C10-O12-C13-C14 100°; hydrogen bond N21-H···O11 2.29 Å, 0.283

**C=C[C@H]1CCOC[C@@]1(NC(=O)OC[C@H]1CCCCSCN1)[N+](=O)[O-]**

1: C1-C2-C3-C4 123°; C7-C8-N9-C10 70°; C8-N9-C10-O11 -17°; N9-C10-O12-C13 -170°; C10-O12-C13-C14 98°; C2 on C3 axial; N9 on C8 axial; N22 on C8 equatorial, 0.000
2: C1-C2-C3-C4 127°; C7-C8-N9-C10 -67°; C8-N9-C10-O11 -2°; N9-C10-O12-C13 -175°; C10-O12-C13-C14 80°; C2 on C3 equatorial; N9 on C8 equatorial; N22 on C8 axial, 0.083
3: C1-C2-C3-C4 -6°; C7-C8-N9-C10 63°; C8-N9-C10-O11 -21°; N9-C10-O12-C13 178°; C10-O12-C13-C14 170°; C2 on C3 equatorial; N9 on C8 equatorial; N22 on C8 axial, 0.214
4: C1-C2-C3-C4 -2°; C7-C8-N9-C10 -67°; C8-N9-C10-O11 1°; N9-C10-O12-C13 175°; C10-O12-C13-C14 -101°; C2 on C3 equatorial; N9 on C8 equatorial; N22 on C8 axial, 0.225
5: C1-C2-C3-C4 123°; C7-C8-N9-C10 60°; C8-N9-C10-O11 -15°; N9-C10-O12-C13 -179°; C10-O12-C13-C14 -174°, 0.296

**C=C[C@H]1CCOC[C@@]1(NC(=O)OC[C@@H]1CCCCSCN1)[N+](=O)[O-]**

1: C1-C2-C3-C4 121°; C7-C8-N9-C10 60°; C8-N9-C10-O11 -15°; N9-C10-O12-C13 -178°; C10-O12-C13-C14 -177°, 0.000
2: C1-C2-C3-C4 -11°; C7-C8-N9-C10 61°; C8-N9-C10-O11 -15°; N9-C10-O12-C13 179°; C10-O12-C13-C14 -177°, 0.002
3: C1-C2-C3-C4 -19°; C7-C8-N9-C10 60°; C8-N9-C10-O11 -16°; N9-C10-O12-C13 -180°; C10-O12-C13-C14 179°, 0.002
4: C1-C2-C3-C4 -1°; C7-C8-N9-C10 -64°; C8-N9-C10-O11 -4°; N9-C10-O12-C13 179°; C10-O12-C13-C14 178°; C2 on C3 equatorial; N9 on C8 equatorial; N22 on C8 axial, 0.090
5: C1-C2-C3-C4 130°; C7-C8-N9-C10 70°; C8-N9-C10-O11 171°; N9-C10-O12-C13 180°; C10-O12-C13-C14 -176°; C2 on C3 axial; N9 on C8 axial; N22 on C8 equatorial, 0.102